Electron affinities of radicals (computed, gas phase, 298.15 K, ±0.03 eV)

radical,anion,electron affinity (eV)
C=Cc1ccc2cccc(C[O])c2c1,C=Cc1ccc2cccc(C[O-])c2c1,2.310
[NH]N1CCC(CO)CC1=O,[NH-]N1CCC(CO)CC1=O,0.925
NN1CCC(C[O])CC1=O,NN1CCC(C[O-])CC1=O,2.361
NN1CCC(CO)[CH]C1=O,NN1CCC(CO)[CH-]C1=O,1.935
[C]#Cc1cc(N(C)C)nc([N+](=O)[O-])c1,[C-]#Cc1cc(N(C)C)nc([N+](=O)[O-])c1,3.887
Cc1cc(C[NH])oc1C(C)(C)C,Cc1cc(C[NH-])oc1C(C)(C)C,0.935
[CH2]C(=O)NC1CCN(C(N)=O)C(=O)C1,[CH2-]C(=O)NC1CCN(C(N)=O)C(=O)C1,1.955
CC(=O)[N]C1CCN(C(N)=O)C(=O)C1,CC(=O)[N-]C1CCN(C(N)=O)C(=O)C1,3.208
CC(=O)NC1CCN(C([NH])=O)C(=O)C1,CC(=O)NC1CCN(C([NH-])=O)C(=O)C1,3.124
CC(=O)NC1[CH]C(=O)N(C(N)=O)CC1,CC(=O)NC1[CH-]C(=O)N(C(N)=O)CC1,2.516